Calculated tautomers (isolated molecules, 298.15 K, machine-learned potential, ±3 kJ/mol)

tautomer A,tautomer B,ΔH (A to B) (kJ/mol),ΔG (A to B) (kJ/mol),B at equilibrium (%)
C=C(O)OCC(C)CS(C)(=O)=O,CC(=O)OCC(C)CS(C)(=O)=O,-109,-114,>99
C=CCC(C(=O)CC#N)=C1C=CC(=N)C=C1,C=CC=C(C(=O)CC#N)c1ccc(N)cc1,-107,-109,>99
C=CC=C(C(O)=CC#N)c1ccc(N)cc1,C=CC=C(C(=O)CC#N)c1ccc(N)cc1,-5,-6,91
C=CCC(C(O)=CC#N)=C1C=CC(=N)C=C1,C=CC=C(C(=O)CC#N)c1ccc(N)cc1,-113,-114,>99
COc1ccc(CCC=CO)cc1,COc1ccc(CCCC=O)cc1,-31,-33,>99
CCc1ccc2c(C(=N)O)c[nH]c2c1,CCc1ccc2c(C(N)=O)c[nH]c2c1,-46,-47,>99
CCc1ccc2c(c1)N=CC2C(N)=O,CCc1ccc2c(C(N)=O)c[nH]c2c1,-51,-49,>99
CCc1ccc2c(c1)N=CC2=C(N)O,CCc1ccc2c(C(N)=O)c[nH]c2c1,-94,-93,>99
CCc1ccc2c(c1)N=CC2C(=N)O,CCc1ccc2c(C(N)=O)c[nH]c2c1,-101,-101,>99
CC(C)=C1N=CC(C(C)C)=CN1,CC(C)c1cnc(C(C)C)nc1,-99,-95,>99